**Isomers, calculated (gas phase, 298.15 K)**

C3H7BrOS (±0.007 eV)

isomer: ΔH relative to the lowest isomer listed (eV)
C[C@@H](Br)[S@@](C)=O: 0.027
C[C@@H](Br)[S@](C)=O: 0.000

C4H8F2Si (±0.014 eV)

C/C([SiH3])=C/C(F)F: 0.072
FC(F)/C=C/C[SiH3]: 0.000
FC(F)[C@@H]1C[C@H]1[SiH3]: 0.246

C10H8F2O (±0.02 eV)

FC(F)C=C=COc1ccccc1: 1.411
O=C(/C=C/c1ccc(F)cc1)CF: 0.000
FC(F)[C@@H]1C=C1Oc1ccccc1: 2.067
FC(F)CC#COc1ccccc1: 1.595
COC#Cc1ccccc1C(F)F: 1.652

C6H9NO2 (±0.008 eV)

C=C(/C=C/C(=O)O)CN: 0.000
C=C(/C=C\C(=O)O)CN: 0.208

C10H15N5O (±0.03 eV)

O=C(Nc1cccnn1)NC1CCNCC1: 0.000
NC(=O)c1cn[nH]c1/N=C/[C@@H]1CCCNC1: 0.205
CC(=O)CC(C)(C)c1nn[nH]c1NCC#N: 1.072
c1nn[nH]c1/N=N/[C@@H]1CCC[C@H]2OCC[C@@H]12: 2.178
CC[C@@H]1C[C@]1(NC)NC(=O)c1nccnn1: 1.717
C[C@@H](c1c[nH]c(C(C)(C)C)n1)c1nnon1: 1.787

C14H16N6O3 (±0.014 eV)

CC(C)(C/C=N/O)c1ccc(NC(=O)c2nnn[nH]2)c(C=O)c1: 0.000
CC(C)(C/C=N\O)c1ccc(NC(=O)c2nnn[nH]2)c(C=O)c1: 0.004

C9H13NO (±0.009 eV)

CC(C)/C=C\[C@@H](C=O)CC#N: 0.031
CC(C)/C=C/[C@@H](C=O)CC#N: 0.000

C15H23N5O2S (±0.014 eV)

CC(=O)N1[C@@H](/N=C/n2ccnn2)CC[C@]1(C)[C@@H](O)[C@@H]1CCSC1: 0.189
CC(=O)N1[C@@H](/N=C/n2ccnn2)CC[C@@]1(C)[C@@H](O)[C@@H]1CCSC1: 0.139
CC(=O)N1[C@@H](/N=C/n2ccnn2)CC[C@@]1(C)[C@H](O)[C@H]1CCSC1: 0.000
CC(=O)N1[C@@H](/N=C/n2ccnn2)CC[C@]1(C)[C@H](O)[C@@H]1CCSC1: 0.181